Computed bond dissociation enthalpies (gas phase, 298.15 K, machine-learned potential, ±2 kJ/mol)

**C=CC(N=C=O)C1CC1**

| bond | radicals formed | bond dissociation enthalpy (kJ/mol) |
| --- | --- | --- |
| C-C | vinyl radical, [CH]=C + O=C=N[CH]C1CC1 | 385.6 |
| C-N | C=C[CH]C1CC1 + [N]=C=O | 321.0 |
| C-C | C=C[CH]N=C=O + [CH]1CC1 | 337.7 |
| C-H | [CH]=CC(N=C=O)C1CC1 + hydrogen atom, [H] | 468.7 |
| C-H | C=[C]C(N=C=O)C1CC1 + hydrogen atom, [H] | 459.9 |
| C-H | C=C[C](N=C=O)C1CC1 + hydrogen atom, [H] | 329.6 |
| C-H | C=CC(N=C=O)[C]1CC1 + hydrogen atom, [H] | 452.7 |
| C-H | C=CC(N=C=O)C1[CH]C1 + hydrogen atom, [H] | 459.1 |

**C=CCOC(=O)C(N)Cl**

| bond | radicals formed | bond dissociation enthalpy (kJ/mol) |
| --- | --- | --- |
| C-C | vinyl radical, [CH]=C + [CH2]OC(=O)C(N)Cl | 419.0 |
| C-O | allyl radical, [CH2]C=C + NC(Cl)C([O])=O | 323.7 |
| C-O | C=CC[O] + NC(Cl)[C]=O | 425.4 |
| C-C | C=CCO[C]=O + N[CH]Cl | 363.6 |
| C-N | C=CCOC(=O)[CH]Cl + amino radical, [NH2] | 350.6 |
| C-Cl | C=CCOC(=O)[CH]N + chlorine atom, [Cl] | 280.1 |
| C-H | [CH]=CCOC(=O)C(N)Cl + hydrogen atom, [H] | 466.1 |
| C-H | C=[C]COC(=O)C(N)Cl + hydrogen atom, [H] | 460.0 |
| C-H | C=C[CH]OC(=O)C(N)Cl + hydrogen atom, [H] | 351.6 |
| C-H | C=CCOC(=O)[C](N)Cl + hydrogen atom, [H] | 353.6 |
| N-H | C=CCOC(=O)C([NH])Cl + hydrogen atom, [H] | 444.9 |

**CCCC(=O)OCC(=O)OC**

| bond | radicals formed | bond dissociation enthalpy (kJ/mol) |
| --- | --- | --- |
| C-C | methyl radical, [CH3] + [CH2]CC(=O)OCC(=O)OC | 376.1 |
| C-C | ethyl radical, [CH2]C + [CH2]C(=O)OCC(=O)OC | 359.9 |
| C-C | [CH2]CC + COC(=O)CO[C]=O | 400.3 |
| C-O | CCC[C]=O + COC(=O)C[O] | 427.1 |
| C-O | CCCC([O])=O + [CH2]C(=O)OC | 348.3 |
| C-C | [CH2]OC(=O)CCC + CO[C]=O | 381.1 |
| C-O | CCCC(=O)OC[C]=O + methoxy radical, C[O] | 420.3 |
| C-O | CCCC(=O)OCC([O])=O + methyl radical, [CH3] | 374.9 |
| C-H | [CH2]CCC(=O)OCC(=O)OC + hydrogen atom, [H] | 425.4 |
| C-H | C[CH]CC(=O)OCC(=O)OC + hydrogen atom, [H] | 415.1 |
| C-H | CC[CH]C(=O)OCC(=O)OC + hydrogen atom, [H] | 394.6 |
| C-H | CCCC(=O)O[CH]C(=O)OC + hydrogen atom, [H] | 389.8 |
| C-H | [CH2]OC(=O)COC(=O)CCC + hydrogen atom, [H] | 418.5 |

**C#CCCON=O**

| bond | radicals formed | bond dissociation enthalpy (kJ/mol) |
| --- | --- | --- |
| C-C | [C]#C + [CH2]CON=O | 525.1 |
| C-C | C#C[CH2] + [CH2]ON=O | 320.5 |
| C-O | C#CC[CH2] + [O]N=O | 253.1 |
| N-O | C#CCC[O] + [N]=O | 171.9 |
| C-H | [C]#CCCON=O + hydrogen atom, [H] | 558.8 |
| C-H | C#C[CH]CON=O + hydrogen atom, [H] | 378.2 |
| C-H | C#CC[CH]ON=O + hydrogen atom, [H] | 409.0 |